# Effects of one substituent, calculated (isolated molecules, 298.15 K, machine-learned potential, ±0.5 kcal/mol)

## Bond dissociation enthalpy

| substituent | molecule | product | bond dissociation enthalpy (kcal/mol) |
| --- | --- | --- | --- |
| H | NCC(=O)OCO | [NH]CC(=O)OCO + [H] | 100.9 |
| isopropyl | CC(C)C(N)C(=O)OCO | CC(C)C([NH])C(=O)OCO + [H] | 101.2 |
| phenyl | NC(C(=O)OCO)c1ccccc1 | [NH]C(C(=O)OCO)c1ccccc1 + [H] | 101.3 |
| methylthio | CSC(N)C(=O)OCO | CSC([NH])C(=O)OCO + [H] | 101.7 |
| amino | NC(N)C(=O)OCO | [NH]C(N)C(=O)OCO + [H] | 102.1 |
| hydroxymethyl | NC(CO)C(=O)OCO | [NH]C(CO)C(=O)OCO + [H] | 102.3 |
| aminomethyl | NCC(N)C(=O)OCO | [NH]C(CN)C(=O)OCO + [H] | 102.8 |
| acetamido | CC(=O)NC(N)C(=O)OCO | CC(=O)NC([NH])C(=O)OCO + [H] | 102.9 |
| ethynyl | C#CC(N)C(=O)OCO | C#CC([NH])C(=O)OCO + [H] | 103.2 |
| acetoxy | CC(=O)OC(N)C(=O)OCO | CC(=O)OC([NH])C(=O)OCO + [H] | 103.4 |
| carboxy | NC(C(=O)O)C(=O)OCO | [NH]C(C(=O)O)C(=O)OCO + [H] | 103.7 |
| bromo | NC(Br)C(=O)OCO | [NH]C(Br)C(=O)OCO + [H] | 104.8 |

## Proton affinity

| substituent | molecule | product | proton affinity (kcal/mol) |
| --- | --- | --- | --- |
| cyano | N#Cc1ccon1 | N#Cc1cco[nH+]1 | 187.0 |
| carboxy | O=C(O)c1ccon1 | O=C(O)c1cco[nH+]1 | 198.6 |
| cyanomethyl | N#CCc1ccon1 | N#CCc1cco[nH+]1 | 198.9 |
| chloromethyl | ClCc1ccon1 | ClCc1cco[nH+]1 | 203.7 |
| 4-pyridyl | c1cc(-c2ccon2)ccn1 | c1cc(-c2cco[nH+]2)ccn1 | 204.1 |
| silyl | [SiH3]c1ccon1 | [SiH3]c1cco[nH+]1 | 207.0 |
| methoxymethyl | COCc1ccon1 | COCc1cco[nH+]1 | 211.6 |
| dimethylphosphino | CP(C)c1ccon1 | CP(C)c1cco[nH+]1 | 211.9 |
| 4-methylphenyl | Cc1ccc(-c2ccon2)cc1 | Cc1ccc(-c2cco[nH+]2)cc1 | 213.6 |
| 2-oxopropyl | CC(=O)Cc1ccon1 | CC(=O)Cc1cco[nH+]1 | 214.3 |
| 4-methoxyphenyl | COc1ccc(-c2ccon2)cc1 | COc1ccc(-c2cco[nH+]2)cc1 | 215.6 |
| 4-aminophenyl | Nc1ccc(-c2ccon2)cc1 | Nc1ccc(-c2cco[nH+]2)cc1 | 219.1 |

| substituent | molecule | product | proton affinity (kcal/mol) |
| --- | --- | --- | --- |
| methylsulfonyl | CS(=O)(=O)c1cnc(O)nc1 | CS(=O)(=O)c1cnc(O)[nH+]c1 | 206.9 |
| chloro | Oc1ncc(Cl)cn1 | Oc1ncc(Cl)c[nH+]1 | 209.4 |
| carboxy | O=C(O)c1cnc(O)nc1 | O=C(O)c1cnc(O)[nH+]c1 | 210.1 |
| acetyl | CC(=O)c1cnc(O)nc1 | CC(=O)c1cnc(O)[nH+]c1 | 211.9 |
| methoxycarbonyl | COC(=O)c1cnc(O)nc1 | COC(=O)c1cnc(O)[nH+]c1 | 212.9 |
| hydroxy | Oc1cnc(O)nc1 | Oc1cnc(O)[nH+]c1 | 214.8 |
| methoxy | COc1cnc(O)nc1 | COc1cnc(O)[nH+]c1 | 218.1 |
| ethyl | CCc1cnc(O)nc1 | CCc1cnc(O)[nH+]c1 | 218.8 |
| hydroxymethyl | OCc1cnc(O)nc1 | OCc1cnc(O)[nH+]c1 | 219.4 |
| cyclopropyl | Oc1ncc(C2CC2)cn1 | Oc1ncc(C2CC2)c[nH+]1 | 219.4 |
| acetamido | CC(=O)Nc1cnc(O)nc1 | CC(=O)Nc1cnc(O)[nH+]c1 | 220.0 |
| dimethylamino | CN(C)c1cnc(O)nc1 | CN(C)c1cnc(O)[nH+]c1 | 224.5 |